Bonds broken and formed (computed, isolated molecules, 298.15 K, bond dissociation enthalpies in kJ/mol, ±2 kJ/mol):

Sc1cccnn1 + hydrogen ([H][H]) → hydrogen sulfide (S) + c1ccnnc1; broken S-C in Sc1cccnn1 360, H-H in hydrogen ([H][H]) 435; formed S-H in hydrogen sulfide (S) 380, C-H in c1ccnnc1 455; ΔH 795 - 835 = -40 kJ/mol

C#Cc1cc(C)no1 + hydrogen peroxide (OO) → C#Cc1cc(CO)no1 + water (O); broken C-H in C#Cc1cc(C)no1 392, O-O in hydrogen peroxide (OO) 210; formed C-O in C#Cc1cc(CO)no1 352, H-O in water (O) 496; ΔH 602 - 848 = -246 kJ/mol

C#Cc1cc(C=O)no1 + chloromethane (CCl) → C#Cc1cc(C(C)=O)no1 + hydrogen chloride (Cl); broken C-H in C#Cc1cc(C=O)no1 389, C-Cl in chloromethane (CCl) 350; formed C-C in C#Cc1cc(C(C)=O)no1 374, H-Cl in hydrogen chloride (Cl) 431; ΔH 739 - 805 = -66 kJ/mol

C#Cc1cc(CC)on1 + hydrogen fluoride (F) → fluoromethane (CF) + C#Cc1cc(C)on1; broken C-C in C#Cc1cc(CC)on1 326, F-H in hydrogen fluoride (F) 570; formed C-F in fluoromethane (CF) 461, C-H in C#Cc1cc(C)on1 378; ΔH 896 - 839 = 57 kJ/mol